Calculated positions (Å) and forces (eV/Å, ±0.009), a distorted molecule. Atoms in the order of the SMILES, hydrogens last

**N#Cc1ccc(C[C@](N)(O)CO)cc1**

Energy above the relaxed shape: 5.489 eV

Positions:
N1 -1.528 -1.922 5.060
C2 -1.085 -1.821 3.900
C3 -0.624 -1.433 2.738
C4 0.703 -1.104 2.552
C5 1.097 -0.796 1.258
C6 0.264 -0.757 0.137
C7 0.789 -0.468 -1.148
C8 0.659 1.047 -1.399
N9 1.177 1.402 -2.822
O10 1.284 1.960 -0.496
C11 -0.944 1.636 -1.513
O12 -1.642 0.775 -2.194
C13 -1.070 -1.159 0.273
C14 -1.565 -1.416 1.487
H15 1.508 -0.970 3.442
H16 1.960 -0.578 1.074
H17 0.234 -0.876 -1.938
H18 1.838 -0.578 -1.266
H19 1.234 2.399 -2.958
H20 1.974 1.069 -2.884
H21 0.998 1.666 0.401
H22 -0.880 2.595 -1.747
H23 -1.260 1.501 -0.385
H24 -1.195 0.907 -3.217
H25 -1.512 -1.239 -0.644
H26 -2.485 -1.831 1.962

Forces:
N1 2.408 0.120 -6.399
C2 -4.652 -1.238 11.438
C3 0.673 1.525 -7.410
C4 1.667 0.707 1.655
C5 -8.590 -1.471 0.795
C6 -0.004 -1.833 3.347
C7 0.717 3.401 -1.225
C8 -2.151 4.278 -3.047
N9 -9.843 2.374 2.938
O10 -0.021 -1.571 0.961
C11 4.204 -4.911 7.306
O12 -0.709 -1.101 -7.388
C13 1.332 0.600 0.611
C14 0.869 -1.653 5.984
H15 -2.203 -0.699 -2.154
H16 9.798 2.362 -1.608
H17 -0.549 -0.966 -1.061
H18 0.983 -0.924 0.032
H19 -0.139 0.162 0.380
H20 9.603 -3.971 -1.110
H21 0.381 0.504 -0.804
H22 0.071 4.233 -1.424
H23 0.220 0.760 -1.909
H24 -1.962 -1.010 3.848
H25 -2.134 -0.241 -1.839
H26 0.030 0.563 -1.918